**Computed deprotonation enthalpies (gas phase, 298.15 K, machine-learned potential, ±0.5 kcal/mol)**

**CN(C)C(C=O)CO**

| ion formed | atom | deprotonation enthalpy (kcal/mol) |
| --- | --- | --- |
| CN(C)[C-](C=O)CO | C | 354.1 |
| CN(C)C(C=O)C[O-] | O | 367.1 |

**OCCN1CCCC1C(F)(F)F**

| ion formed | atom | deprotonation enthalpy (kcal/mol) |
| --- | --- | --- |
| [O-]CCN1CCCC1C(F)(F)F | O | 366.2 |

**C#Cc1ccc2ccc(C3CC3)cc2n1**

| ion formed | atom | deprotonation enthalpy (kcal/mol) |
| --- | --- | --- |
| [C-]#Cc1ccc2ccc(C3CC3)cc2n1 | C | 366.4 |

**CC(=O)c1cccc(NCC(C)(C)C)c1**

| ion formed | atom | deprotonation enthalpy (kcal/mol) |
| --- | --- | --- |
| CC(=O)c1cccc([N-]CC(C)(C)C)c1 | N | 354.3 |
| [CH2-]C(=O)c1cccc(NCC(C)(C)C)c1 | C | 363.9 |

**N#CCC=Cc1ccccc1**

| ion formed | atom | deprotonation enthalpy (kcal/mol) |
| --- | --- | --- |
| N#C[CH-]C=Cc1ccccc1 | C | 345.1 |

**C=CCC(CF)=NO**

| ion formed | atom | deprotonation enthalpy (kcal/mol) |
| --- | --- | --- |
| C=CCC(CF)=N[O-] | O | 352.2 |